# Calculated conformers (gas phase, atoms numbered as in the SMILES, hydrogens last, from a machine-learned potential, ±0.4 kJ/mol)

## C=C[C@H](CN)N/C=C\c1ccc(C)cc1

{"conformer": "1", "shape": "C1-C2-C3-C4 113°; C2-C3-C4-N5 -68°; C3-C4-N5-H22 70°; C2-C3-N6-C7 -66°; C3-N6-C7-C8 157°", "relative_energy_kj_per_mol": 0.0}
{"conformer": "2", "shape": "C1-C2-C3-C4 -115°; C2-C3-C4-N5 -176°; C3-C4-N5-H22 167°; C2-C3-N6-C7 -67°; C3-N6-C7-C8 -154°; hydrogen bond N6-H···N5 2.27 Å", "relative_energy_kj_per_mol": 1.2}
{"conformer": "3", "shape": "C1-C2-C3-C4 -118°; C2-C3-C4-N5 176°; C3-C4-N5-H22 46°; C2-C3-N6-C7 -67°; C3-N6-C7-C8 152°", "relative_energy_kj_per_mol": 7.1}
{"conformer": "4", "shape": "C1-C2-C3-C4 -113°; C2-C3-C4-N5 -179°; C3-C4-N5-H22 71°; C2-C3-N6-C7 -65°; C3-N6-C7-C8 -151°", "relative_energy_kj_per_mol": 8.6}
{"conformer": "5", "shape": "C1-C2-C3-C4 -113°; C2-C3-C4-N5 60°; C3-C4-N5-H22 65°; C2-C3-N6-C7 -63°; C3-N6-C7-C8 151°", "relative_energy_kj_per_mol": 8.8}

## C=C[C@H](CO)N/C=C/B(O)O

{"conformer": "1", "shape": "C1-C2-C3-C4 -114°; C2-C3-C4-O5 176°; C3-C4-O5-H18 41°; C2-C3-N6-C7 -73°; C3-N6-C7-C8 -14°", "relative_energy_kj_per_mol": 0.0}
{"conformer": "2", "shape": "C1-C2-C3-C4 -97°; C2-C3-C4-O5 62°; C3-C4-O5-H18 -53°; C2-C3-N6-C7 -77°; C3-N6-C7-C8 10°", "relative_energy_kj_per_mol": 1.0}
{"conformer": "3", "shape": "C1-C2-C3-C4 140°; C2-C3-C4-O5 65°; C3-C4-O5-H18 -180°; C2-C3-N6-C7 -159°; C3-N6-C7-C8 6°", "relative_energy_kj_per_mol": 3.0}
{"conformer": "4", "shape": "C1-C2-C3-C4 -106°; C2-C3-C4-O5 60°; C3-C4-O5-H18 -51°; C2-C3-N6-C7 -71°; C3-N6-C7-C8 159°", "relative_energy_kj_per_mol": 5.9}
{"conformer": "5", "shape": "C1-C2-C3-C4 138°; C2-C3-C4-O5 64°; C3-C4-O5-H18 175°; C2-C3-N6-C7 -160°; C3-N6-C7-C8 8°", "relative_energy_kj_per_mol": 15.3}

## C=C[C@H](CO)N/C=C/Br

{"conformer": "1", "shape": "C1-C2-C3-C4 108°; C2-C3-C4-O5 -68°; C3-C4-O5-H16 60°; C2-C3-N6-C7 -68°; C3-N6-C7-C8 -6°", "relative_energy_kj_per_mol": 0.0}
{"conformer": "2", "shape": "C1-C2-C3-C4 121°; C2-C3-C4-O5 172°; C3-C4-O5-H16 44°; C2-C3-N6-C7 -75°; C3-N6-C7-C8 -8°", "relative_energy_kj_per_mol": 3.3}
{"conformer": "3", "shape": "C1-C2-C3-C4 125°; C2-C3-C4-O5 174°; C3-C4-O5-H16 45°; C2-C3-N6-C7 -79°; C3-N6-C7-C8 147°", "relative_energy_kj_per_mol": 4.1}
{"conformer": "4", "shape": "C1-C2-C3-C4 -107°; C2-C3-C4-O5 -66°; C3-C4-O5-H16 78°; C2-C3-N6-C7 -63°; C3-N6-C7-C8 -12°", "relative_energy_kj_per_mol": 5.6}
{"conformer": "5", "shape": "C1-C2-C3-C4 -128°; C2-C3-C4-O5 -63°; C3-C4-O5-H16 -53°; C2-C3-N6-C7 -154°; C3-N6-C7-C8 -13°", "relative_energy_kj_per_mol": 5.7}

## C=C[C@H](CO)N/C=C\Br

{"conformer": "1", "shape": "C1-C2-C3-C4 122°; C2-C3-C4-O5 174°; C3-C4-O5-H16 47°; C2-C3-N6-C7 -79°; C3-N6-C7-C8 150°", "relative_energy_kj_per_mol": 0.0}
{"conformer": "2", "shape": "C1-C2-C3-C4 -114°; C2-C3-C4-O5 -175°; C3-C4-O5-H16 -72°; C2-C3-N6-C7 -64°; C3-N6-C7-C8 -153°", "relative_energy_kj_per_mol": 6.2}
{"conformer": "3", "shape": "C1-C2-C3-C4 -114°; C2-C3-C4-O5 -179°; C3-C4-O5-H16 170°; C2-C3-N6-C7 -62°; C3-N6-C7-C8 -153°", "relative_energy_kj_per_mol": 6.3}
{"conformer": "4", "shape": "C1-C2-C3-C4 -3°; C2-C3-C4-O5 178°; C3-C4-O5-H16 47°; C2-C3-N6-C7 -83°; C3-N6-C7-C8 149°", "relative_energy_kj_per_mol": 7.1}
{"conformer": "5", "shape": "C1-C2-C3-C4 -104°; C2-C3-C4-O5 66°; C3-C4-O5-H16 -56°; C2-C3-N6-C7 -60°; C3-N6-C7-C8 -154°", "relative_energy_kj_per_mol": 8.3}

## C=C[C@H](CO)N/C=C\C

{"conformer": "1", "shape": "C1-C2-C3-C4 109°; C2-C3-C4-O5 -66°; C3-C4-O5-H16 58°; C2-C3-N6-C7 -64°; C3-N6-C7-C8 151°", "relative_energy_kj_per_mol": 0.0}
{"conformer": "2", "shape": "C1-C2-C3-C4 -119°; C2-C3-C4-O5 179°; C3-C4-O5-H16 41°; C2-C3-N6-C7 -74°; C3-N6-C7-C8 141°", "relative_energy_kj_per_mol": 0.8}
{"conformer": "3", "shape": "C1-C2-C3-C4 -2°; C2-C3-C4-O5 178°; C3-C4-O5-H16 44°; C2-C3-N6-C7 -78°; C3-N6-C7-C8 139°", "relative_energy_kj_per_mol": 2.1}
{"conformer": "4", "shape": "C1-C2-C3-C4 -113°; C2-C3-C4-O5 -178°; C3-C4-O5-H16 174°; C2-C3-N6-C7 -66°; C3-N6-C7-C8 -144°", "relative_energy_kj_per_mol": 3.4}
{"conformer": "5", "shape": "C1-C2-C3-C4 -2°; C2-C3-C4-O5 179°; C3-C4-O5-H16 43°; C2-C3-N6-C7 48°; C3-N6-C7-C8 -151°", "relative_energy_kj_per_mol": 7.4}

## C=C[C@H](CO)N/C=C\C1CCC1

{"conformer": "1", "shape": "C1-C2-C3-C4 125°; C2-C3-C4-O5 175°; C3-C4-O5-H19 44°; C2-C3-N6-C7 -79°; C3-N6-C7-C8 146°", "relative_energy_kj_per_mol": 0.0}
{"conformer": "2", "shape": "C1-C2-C3-C4 -119°; C2-C3-C4-O5 179°; C3-C4-O5-H19 40°; C2-C3-N6-C7 -75°; C3-N6-C7-C8 150°", "relative_energy_kj_per_mol": 5.1}
{"conformer": "3", "shape": "C1-C2-C3-C4 -113°; C2-C3-C4-O5 -178°; C3-C4-O5-H19 172°; C2-C3-N6-C7 -66°; C3-N6-C7-C8 -153°", "relative_energy_kj_per_mol": 7.4}
{"conformer": "4", "shape": "C1-C2-C3-C4 -120°; C2-C3-C4-O5 179°; C3-C4-O5-H19 41°; C2-C3-N6-C7 -74°; C3-N6-C7-C8 148°", "relative_energy_kj_per_mol": 8.1}
{"conformer": "5", "shape": "C1-C2-C3-C4 108°; C2-C3-C4-O5 176°; C3-C4-O5-H19 173°; C2-C3-N6-C7 -73°; C3-N6-C7-C8 -154°", "relative_energy_kj_per_mol": 12.0}